Reaction thermochemistry (calculated, isolated molecules, 298.15 K, machine-learned potential, ±2 kJ/mol)

| reaction | heat of reaction (kJ/mol) | ΔG (kJ/mol) |
| --- | --- | --- |
| CCCN=CCCl + ClCl -> CCC(Cl)N=CCCl + Cl | -137.1 | -133.5 |
| CCCN=CCCl + O -> CCCN=CCO + Cl | 11.5 | 14.7 |
| CCCN=CCCl + ClCl -> ClCC=NCCCCl + Cl | -123.3 | -119.2 |
| CCCN=CCCl + C -> CCC + CN=CCCl | 19.7 | 12.3 |
| CCCN=CCOC + C -> C=NCCC + CCOC | 23.2 | 16.5 |
| CCCN=CCOC + ClCl -> CCCN=CCOCCl + Cl | -134.8 | -131.2 |
| CCCN=CCOC + [H][H] -> CCCNCCOC | -93.7 | -56.7 |
| CCCN=CCOC + ClCl -> COCC=NCCCCl + Cl | -119.1 | -114.3 |
| CN(C)CN=CCCO -> CN(C)CN=CCC=O + [H][H] | 87.6 | 47.9 |
| CN(C)CN=CCCO + C -> C=NCN(C)C + CCCO | 48.9 | 37.0 |
| CN(C)CN=CCCO + ClCl -> CN(C)CN=CCC(O)Cl + Cl | -142.8 | -139.7 |
| CN(C)CN=CCCO + ClCl -> CN(CCl)CN=CCCO + Cl | -123.5 | -124.8 |
| CN(C)CN=CCF + C -> C=NCN(C)C + CCF | 20.4 | 13.2 |
| CN(C)CN=CCF + ClCl -> CN(CCl)CN=CCF + Cl | -139.4 | -136.9 |
| CN(C)CN=CCF + [H][H] -> CN(C)CNCCF | -98.8 | -59.2 |
| CN(C)CN=CCF + C -> CC=NCN(C)C + CF | 11.1 | 5.9 |
| CN=CB(O)O + ClCl -> OB(O)C=NCCl + Cl | -125.8 | -123.7 |
| CN=CB(O)O + [H][H] -> CNCB(O)O | -84.5 | -48.0 |
| CN=CBr + [H][H] -> CNCBr | -100.9 | -62.2 |
| CN=CBr + ClCl -> ClCN=CBr + Cl | -109.7 | -106.3 |
| CN=CBr + Cl -> CN=CCl + Br | 6.3 | 6.4 |